Geometry (computed, gas phase, Å, at the energy minimum)

O=C[C@@H]1CC[C@H]2CCCN[C@H]21, C9H15NO

26
O=C[C@@H]1CC[C@H]2CCCN[C@H]21 C9H15NO
C -1.411 -0.412 0.071
H 0.154 0.128 -2.862
C 1.153 1.202 -0.574
H 0.083 -1.956 0.267
H -1.769 0.876 -1.637
H -2.279 -0.784 -1.884
O -3.228 -1.995 -0.025
C 0.842 -0.272 -0.822
H -0.065 -1.530 -2.316
H 0.229 1.787 -0.619
H 1.784 -0.812 -0.948
H 2.743 0.854 0.839
H 1.276 -1.118 1.941
H -1.595 0.500 0.645
C -2.361 -1.444 0.612
N 0.485 -0.535 1.700
C 1.793 1.396 0.795
C -0.105 -0.486 -1.999
H -2.195 -1.699 1.673
C -1.505 -0.162 -1.440
C 0.859 0.867 1.877
H 1.306 0.966 2.866
H 2.012 2.450 0.976
H -0.053 1.470 1.883
H 1.799 1.577 -1.370
C 0.046 -0.865 0.352

Rotational constants (GHz): 1.911, 0.890, 0.691

CO[C@@H](Br)CCN(C)C, C6H14BrNO

23
CO[C@@H](Br)CCN(C)C C6H14BrNO
C 1.574 -2.396 -1.349
C -0.691 0.040 1.034
H -2.108 -0.014 -0.614
H 1.635 2.402 1.350
C -1.390 -0.666 -0.122
H -1.198 1.938 -0.801
H 1.604 0.780 2.052
C 0.984 1.600 1.693
H -1.450 0.387 1.755
H -1.339 2.638 0.825
O 0.424 -2.092 -0.576
H 0.386 1.978 2.537
C -0.388 -1.147 -1.141
H -0.055 -0.680 1.548
H 2.176 -3.077 -0.756
H 1.286 -2.875 -2.286
H -1.939 -1.527 0.258
H 2.142 -1.488 -1.560
H 0.034 3.054 -0.222
N 0.155 1.140 0.594
H 0.181 -0.336 -1.591
C -0.632 2.246 0.076
Br -1.389 -1.904 -2.705

Rotational constants (GHz): 1.885, 0.538, 0.465

O=C(O)CC(=O)O/N=C/C1CC1, C7H9NO4

21
O=C(O)CC(=O)O/N=C/C1CC1 C7H9NO4
C 1.872 -0.345 3.381
H 0.333 0.718 -3.159
C 0.635 -0.442 1.161
H -0.880 -0.516 -3.388
C 1.398 -1.749 3.209
H 1.549 -0.678 0.619
C -1.105 0.535 -1.579
H 1.941 -2.387 2.527
C -1.510 1.416 -3.976
O -0.087 0.054 -0.844
O -1.079 1.670 -5.065
H 0.962 -2.252 4.056
H 2.734 -0.029 2.813
H -2.813 1.594 -2.621
H -0.338 -0.357 3.080
O -2.163 0.908 -1.139
C 0.599 -0.614 2.611
C -0.725 0.506 -3.036
N -0.401 -0.016 0.552
H 1.766 0.120 4.348
O -2.688 1.866 -3.551

Rotational constants (GHz): 3.972, 0.293, 0.280

O=C(O)CC(=O)O/N=C\C1CC1, C7H9NO4

21
O=C(O)CC(=O)O/N=C\C1CC1 C7H9NO4
H -2.411 -2.257 -2.198
H 1.855 2.592 1.420
C 2.401 1.661 1.469
C -1.975 -1.517 -1.530
C 2.115 0.744 2.607
H -0.342 1.348 1.459
H 2.919 0.140 2.998
O -3.287 0.344 -2.122
O 0.169 -1.225 -0.367
O -1.141 0.373 -2.769
H 3.402 1.696 1.070
H 2.117 -0.410 0.702
H 1.377 1.051 3.333
C -2.046 -0.171 -2.198
H -3.263 1.179 -2.605
O -0.020 -2.872 -1.807
C -0.550 -1.942 -1.276
H -2.548 -1.486 -0.608
N -0.575 -0.173 0.228
C 0.185 0.535 0.970
C 1.618 0.390 1.222

Rotational constants (GHz): 1.626, 0.497, 0.426

CO[C@@H]1CCC[C@@H]1N(C)[C@H]1[C@H](/C=N\O)[C@@H](C)CC[C@H]1NN, C15H30N4O2

51
CO[C@@H]1CCC[C@@H]1N(C)[C@H]1[C@H](/C=N\O)[C@@H](C)CC[C@H]1NN C15H30N4O2
C 1.348 -0.234 1.439
C -1.171 -1.243 -1.728
H -1.975 0.669 1.069
C 2.392 -0.920 0.594
H 3.321 -0.399 0.391
N 2.388 -2.087 0.079
C -0.103 0.476 -3.103
O -0.871 1.668 -3.082
H 0.206 2.262 2.104
N -1.100 3.010 0.826
H -1.909 0.463 3.538
H 0.953 2.239 -1.615
C -1.452 -1.596 -3.203
H -2.033 -0.758 -1.270
H -0.406 -1.026 0.535
H -2.059 3.292 0.978
H -2.683 2.521 -2.948
H -1.204 -0.148 -4.862
H -1.156 -2.620 -3.421
H 0.937 -0.869 -1.849
H 3.207 -1.690 2.956
H 1.362 -3.628 -0.090
C 1.171 1.595 -0.767
H 2.922 -0.126 3.728
O 1.191 -2.785 0.337
H -1.053 2.529 -0.068
H 0.765 -1.956 2.577
H -0.946 -2.131 -1.142
C 1.161 -0.961 2.788
H 0.008 -0.745 4.586
H -2.517 -1.525 -3.421
N -0.767 2.104 1.884
C 2.485 -1.106 3.527
C 0.015 -0.268 -1.755
C 0.146 -0.212 3.643
C -0.634 -0.602 -4.053
H 2.148 1.121 -0.937
H 2.334 -1.605 4.484
C 0.001 -0.031 0.703
H -2.375 1.298 -1.699
H -1.584 -1.063 2.710
H -2.745 0.804 -3.370
H 1.240 2.233 0.110
H 0.542 0.776 3.902
C -1.023 0.689 1.604
H 0.876 0.824 -3.430
C -2.237 1.549 -2.753
H 0.217 -1.109 -4.508
N 0.086 0.633 -0.613
C -1.184 -0.066 2.920
H 1.763 0.752 1.676

Rotational constants (GHz): 0.462, 0.247, 0.195

N#C[C@@H](F)C[C@@H]1CO1, C5H6FNO

14
N#C[C@@H](F)C[C@@H]1CO1 C5H6FNO
C 0.160 -0.603 2.119
C 0.033 -0.632 0.666
H 0.224 -1.534 2.667
H -0.592 1.402 0.538
C 0.155 -0.307 -2.290
H 0.018 -1.598 0.173
F -0.359 1.929 -1.962
C 0.185 0.822 -1.344
O 1.286 -0.320 1.283
N 0.120 -1.229 -2.985
C -0.598 0.507 -0.082
H -0.227 0.248 2.664
H 1.223 1.047 -1.099
H -1.627 0.268 -0.348

Rotational constants (GHz): 3.543, 1.291, 1.055